Calculated tautomers (isolated molecules, 298.15 K, ±1.7 kJ/mol)

tautomer A,tautomer B,ΔH (A to B) (kJ/mol),ΔG (A to B) (kJ/mol)
C=CCNC=CC(C)C,C=CCN=CCC(C)C,-17.6,-16.5
CC(C)COC(=O)NCN(C)C,CC(C)COC(O)=NCN(C)C,64.4,67.6
CSc1ccncc1OC(C)=O,C=C(O)Oc1cnccc1SC,105.5,108.3
acetylcyclohexane (CC(=O)C1CCCCC1),CC(O)=C1CCCCC1,49.1,49.4
acetylcyclohexane (CC(=O)C1CCCCC1),C=C(O)C1CCCCC1,46.7,49.8